One bond to hydrogen stretched or pressed, calculated positions (Å) and forces (kcal/mol/Å, ±0.2). Atoms in the order of the SMILES, hydrogens last

molecule,bond,relaxed length (Å),length (Å),"force on H, away from its neighbour (kcal/mol/Å)",energy above the relaxed shape (kcal/mol)
CC1(CN)OCCO1,C7–H19,1.095,1.203,-58.6,3.6

# CC1(CN)OCCO1

19
positions, forces
C 0.556 -0.529 1.810 0.6 0.3 0.0
C 0.036 0.074 0.522 -0.1 -0.3 0.2
C -0.712 1.381 0.753 0.0 -0.3 0.2
N -1.309 1.967 -0.430 -0.3 0.2 0.5
O -0.822 -0.872 -0.118 -0.6 0.0 -0.2
C -0.268 -1.207 -1.383 1.3 -1.5 2.0
C 1.185 -0.808 -1.229 27.6 -35.3 25.3
O 1.093 0.331 -0.390 0.6 -4.4 -2.3
H 1.142 -1.421 1.597 0.0 0.2 0.0
H -0.280 -0.809 2.448 -0.4 -0.1 0.3
H 1.182 0.191 2.335 -0.1 0.0 -0.1
H -0.013 2.093 1.192 0.0 0.1 0.0
H -1.494 1.193 1.489 0.2 0.0 -0.2
H -0.592 2.121 -1.126 0.5 0.2 -0.4
H -1.969 1.312 -0.828 -0.4 -0.3 -0.2
H -0.753 -0.631 -2.175 0.5 0.2 0.0
H -0.414 -2.270 -1.560 -0.1 0.3 -0.1
H 1.665 -0.513 -2.158 1.8 -1.5 1.3
H 1.826 -1.680 -0.703 -31.1 42.2 -26.2